## Effects of one substituent, calculated (isolated molecules, 298.15 K, from a machine-learned potential, ±2 kJ/mol)

### Bond dissociation enthalpy

| substituent | molecule | product | bond dissociation enthalpy (kJ/mol) |
| --- | --- | --- | --- |
| vinyl | C=CCC(O)CSC | C=C[CH]C(O)CSC + [H] | 368.1 |
| phenyl | CSCC(O)Cc1ccccc1 | CSCC(O)[CH]c1ccccc1 + [H] | 374.3 |
| ethynyl | C#CCC(O)CSC | C#C[CH]C(O)CSC + [H] | 378.0 |
| formyl | CSCC(O)CC=O | CSCC(O)[CH]C=O + [H] | 388.4 |
| dimethylamino | CSCC(O)CN(C)C | CSCC(O)[CH]N(C)C + [H] | 389.3 |
| acetyl | CSCC(O)CC(C)=O | CSCC(O)[CH]C(C)=O + [H] | 389.8 |
| amino | CSCC(O)CN | CSCC(O)[CH]N + [H] | 390.4 |
| acetamido | CSCC(O)CNC(C)=O | CSCC(O)[CH]NC(C)=O + [H] | 390.5 |
| methylthio | CSCC(O)CSC | CS[CH]C(O)CSC + [H] | 393.4 |
| cyano | CSCC(O)CC#N | CSCC(O)[CH]C#N + [H] | 394.8 |
| mercapto | CSCC(O)CS | CSCC(O)[CH]S + [H] | 395.3 |
| hydroxy | CSCC(O)CO | CSCC(O)[CH]O + [H] | 398.6 |
| methoxycarbonyl | COC(=O)CC(O)CSC | COC(=O)[CH]C(O)CSC + [H] | 399.0 |
| methoxy | COCC(O)CSC | CO[CH]C(O)CSC + [H] | 403.1 |
| carboxy | CSCC(O)CC(=O)O | CSCC(O)[CH]C(=O)O + [H] | 403.5 |
| carbamoyl | CSCC(O)CC(N)=O | CSCC(O)[CH]C(N)=O + [H] | 407.7 |
| cyclopropyl | CSCC(O)CC1CC1 | CSCC(O)[CH]C1CC1 + [H] | 410.3 |
| chloro | CSCC(O)CCl | CSCC(O)[CH]Cl + [H] | 412.7 |
| nitro | CSCC(O)C[N+](=O)[O-] | CSCC(O)[CH][N+](=O)[O-] + [H] | 413.3 |
| acetoxy | CSCC(O)COC(C)=O | CSCC(O)[CH]OC(C)=O + [H] | 415.2 |
| tert-butyl | CSCC(O)CC(C)(C)C | CSCC(O)[CH]C(C)(C)C + [H] | 417.3 |
| hydroxymethyl | CSCC(O)CCO | CSCC(O)[CH]CO + [H] | 417.3 |
| bromo | CSCC(O)CBr | CSCC(O)[CH]Br + [H] | 417.4 |
| methyl | CCC(O)CSC | C[CH]C(O)CSC + [H] | 418.3 |
| ethyl | CCCC(O)CSC | CC[CH]C(O)CSC + [H] | 419.5 |
| fluoro | CSCC(O)CF | CSCC(O)[CH]F + [H] | 421.0 |
| isopropyl | CSCC(O)CC(C)C | CSCC(O)[CH]C(C)C + [H] | 422.2 |
| aminomethyl | CSCC(O)CCN | CSCC(O)[CH]CN + [H] | 423.3 |
| benzyl | CSCC(O)CCc1ccccc1 | CSCC(O)[CH]Cc1ccccc1 + [H] | 423.8 |
| methylsulfonyl | CSCC(O)CS(C)(=O)=O | CSCC(O)[CH]S(C)(=O)=O + [H] | 427.1 |
| trifluoromethyl | CSCC(O)CC(F)(F)F | CSCC(O)[CH]C(F)(F)F + [H] | 428.4 |
| H | CSCC(C)O | [CH2]C(O)CSC + [H] | 429.8 |

| substituent | molecule | product | bond dissociation enthalpy (kJ/mol) |
| --- | --- | --- | --- |
| tert-butyl | C#Cc1ccc2cccc(C(C)(C)C)c2c1 | C#Cc1[c]c2c(C(C)(C)C)cccc2cc1 + [H] | 456.6 |
| acetamido | C#Cc1ccc2cccc(NC(C)=O)c2c1 | C#Cc1[c]c2c(NC(C)=O)cccc2cc1 + [H] | 464.5 |
| carbamoyl | C#Cc1ccc2cccc(C(N)=O)c2c1 | C#Cc1[c]c2c(C(N)=O)cccc2cc1 + [H] | 469.3 |
| amino | C#Cc1ccc2cccc(N)c2c1 | C#Cc1[c]c2c(N)cccc2cc1 + [H] | 470.6 |
| isopropyl | C#Cc1ccc2cccc(C(C)C)c2c1 | C#Cc1[c]c2c(C(C)C)cccc2cc1 + [H] | 470.8 |
| acetyl | C#Cc1ccc2cccc(C(C)=O)c2c1 | C#Cc1[c]c2c(C(C)=O)cccc2cc1 + [H] | 471.2 |
| mercapto | C#Cc1ccc2cccc(S)c2c1 | C#Cc1[c]c2c(S)cccc2cc1 + [H] | 471.3 |
| aminomethyl | C#Cc1ccc2cccc(CN)c2c1 | C#Cc1[c]c2c(CN)cccc2cc1 + [H] | 471.4 |
| vinyl | C#Cc1ccc2cccc(C=C)c2c1 | C#Cc1[c]c2c(C=C)cccc2cc1 + [H] | 472.8 |
| ethyl | C#Cc1ccc2cccc(CC)c2c1 | C#Cc1[c]c2c(CC)cccc2cc1 + [H] | 473.0 |
| hydroxy | C#Cc1ccc2cccc(O)c2c1 | C#Cc1[c]c2c(O)cccc2cc1 + [H] | 473.8 |
| phenyl | C#Cc1ccc2cccc(-c3ccccc3)c2c1 | C#Cc1[c]c2c(-c3ccccc3)cccc2cc1 + [H] | 473.9 |
| dimethylamino | C#Cc1ccc2cccc(N(C)C)c2c1 | C#Cc1[c]c2c(N(C)C)cccc2cc1 + [H] | 474.2 |
| methyl | C#Cc1ccc2cccc(C)c2c1 | C#Cc1[c]c2c(C)cccc2cc1 + [H] | 474.7 |
| methoxycarbonyl | C#Cc1ccc2cccc(C(=O)OC)c2c1 | C#Cc1[c]c2c(C(=O)OC)cccc2cc1 + [H] | 474.9 |
| formyl | C#Cc1ccc2cccc(C=O)c2c1 | C#Cc1[c]c2c(C=O)cccc2cc1 + [H] | 475.0 |
| nitro | C#Cc1ccc2cccc([N+](=O)[O-])c2c1 | C#Cc1[c]c2c([N+](=O)[O-])cccc2cc1 + [H] | 475.0 |
| carboxy | C#Cc1ccc2cccc(C(=O)O)c2c1 | C#Cc1[c]c2c(C(=O)O)cccc2cc1 + [H] | 475.1 |
| hydroxymethyl | C#Cc1ccc2cccc(CO)c2c1 | C#Cc1[c]c2c(CO)cccc2cc1 + [H] | 475.5 |
| cyclopropyl | C#Cc1ccc2cccc(C3CC3)c2c1 | C#Cc1[c]c2c(C3CC3)cccc2cc1 + [H] | 476.5 |
| methylsulfonyl | C#Cc1ccc2cccc(S(C)(=O)=O)c2c1 | C#Cc1[c]c2c(S(C)(=O)=O)cccc2cc1 + [H] | 476.9 |
| methylthio | C#Cc1ccc2cccc(SC)c2c1 | C#Cc1[c]c2c(SC)cccc2cc1 + [H] | 477.5 |
| trifluoromethyl | C#Cc1ccc2cccc(C(F)(F)F)c2c1 | C#Cc1[c]c2c(C(F)(F)F)cccc2cc1 + [H] | 478.4 |
| H | C#Cc1ccc2ccccc2c1 | C#Cc1[c]c2ccccc2cc1 + [H] | 478.5 |
| acetoxy | C#Cc1ccc2cccc(OC(C)=O)c2c1 | C#Cc1[c]c2c(OC(C)=O)cccc2cc1 + [H] | 478.8 |
| bromo | C#Cc1ccc2cccc(Br)c2c1 | C#Cc1[c]c2c(Br)cccc2cc1 + [H] | 479.2 |
| chloro | C#Cc1ccc2cccc(Cl)c2c1 | C#Cc1[c]c2c(Cl)cccc2cc1 + [H] | 480.5 |
| methoxy | C#Cc1ccc2cccc(OC)c2c1 | C#Cc1[c]c2c(OC)cccc2cc1 + [H] | 481.2 |
| ethynyl | C#Cc1ccc2cccc(C#C)c2c1 | C#Cc1[c]c2c(C#C)cccc2cc1 + [H] | 481.4 |
| fluoro | C#Cc1ccc2cccc(F)c2c1 | C#Cc1[c]c2c(F)cccc2cc1 + [H] | 483.0 |
| cyano | C#Cc1ccc2cccc(C#N)c2c1 | C#Cc1[c]c2c(C#N)cccc2cc1 + [H] | 483.5 |

### Oxime formation with NO

| substituent | molecule | product | reaction enthalpy (kJ/mol) |
| --- | --- | --- | --- |
| nitro | CC(C)CC(CC=O)[N+](=O)[O-] | CC(C)CC(CC=NO)[N+](=O)[O-] + O | -61.4 |
| 4-fluorophenyl | CC(C)CC(CC=O)c1ccc(F)cc1 | CC(C)CC(CC=NO)c1ccc(F)cc1 + O | -57.9 |
| benzyl | CC(C)CC(CC=O)Cc1ccccc1 | CC(C)CC(CC=NO)Cc1ccccc1 + O | -53.4 |
| methyl | CC(C)CC(C)CC=O | CC(C)CC(C)CC=NO + O | -53.3 |
| amino | CC(C)CC(N)CC=O | CC(C)CC(N)CC=NO + O | -53.2 |
| H | CC(C)CCCC=O | CC(C)CCCC=NO + O | -52.4 |